Reaction enthalpies from bond strengths, calculated (gas phase, 298.15 K, bond dissociation enthalpies in kJ/mol, machine-learned potential, ±2 kJ/mol)

CP(C)COC=CC(F)F + ClCl -> CP(C)COC=CCl + FC(F)Cl
Broken: C-C in CP(C)COC=CC(F)F 449, Cl-Cl in ClCl 242
Formed: C-Cl in CP(C)COC=CCl 392, C-Cl in FC(F)Cl 361
ΔH = 691 - 753 = -62 kJ/mol